## Enthalpies of isomers of C8H7NO5, computed (gas phase, 298.15 K, ±3 kJ/mol)

isomer: enthalpy above the lowest of these (kJ/mol)
COC(=O)c1cccnc1C(=O)OO: 0
COC(=O)c1ccc(O[N+](=O)[O-])cc1: 134
O=C(Cc1ccc([N+](=O)[O-])cc1)OO: 232